# Enthalpies of isomers of C14H12N2, calculated (gas phase, 298.15 K, ±0.7 kcal/mol)

isomer,enthalpy above the lowest of these (kcal/mol)
Cc1nc2ccc(-c3ccccc3)cc2[nH]1,0.0
c1ccc(Cc2nc3ccccc3[nH]2)cc1,3.8
Nc1ccc2c(-c3ccccc3)c[nH]c2c1,7.7
c1ccc(Cc2ccc3nc[nH]c3c2)cc1,7.9